**Enthalpies of homolysis, computed (gas phase, 298.15 K, ±1.8 kJ/mol)**

**N#CCOCCl**

| bond | radicals formed | enthalpy of homolysis (kJ/mol) |
| --- | --- | --- |
| C-C | [C]#N + [CH2]OCCl | 479.0 |
| C-H | N#CCO[CH]Cl + [H] | 409.7 |
| C-H | N#C[CH]OCCl + [H] | 378.8 |
| C-O | N#CC[O] + [CH2]Cl | 367.4 |
| C-Cl | [CH2]OCC#N + [Cl] | 351.2 |
| C-O | [CH2]C#N + [O]CCl | 311.1 |

**NCCO[SiH2]N**

| bond | radicals formed | enthalpy of homolysis (kJ/mol) |
| --- | --- | --- |
| O-Si | NCC[O] + N[SiH2] | 498.0 |
| N-H | [NH][SiH2]OCCN + [H] | 468.9 |
| N-Si | NCCO[SiH2] + [NH2] | 467.5 |
| N-H | [NH]CCO[SiH2]N + [H] | 419.3 |
| C-O | [CH2]CN + N[SiH2][O] | 409.0 |
| C-H | NC[CH]O[SiH2]N + [H] | 398.3 |
| Si-H | NCCO[SiH]N + [H] | 397.3 |
| C-H | N[CH]CO[SiH2]N + [H] | 387.6 |
| C-N | [NH2] + [CH2]CO[SiH2]N | 369.4 |
| C-C | [CH2]N + [CH2]O[SiH2]N | 342.0 |

**N#Cc1cccnc1**

| bond | radicals formed | enthalpy of homolysis (kJ/mol) |
| --- | --- | --- |
| C-C | [C]#N + [c]1cccnc1 | 555.2 |
| C-H | N#Cc1[c]ccnc1 + [H] | 476.6 |
| C-H | N#Cc1c[c]cnc1 + [H] | 476.5 |
| C-H | N#Cc1[c]nccc1 + [H] | 454.7 |
| C-H | N#Cc1cc[c]nc1 + [H] | 452.3 |